# Calculated enthalpies of isomers (isolated molecules, 298.15 K, ±3 kJ/mol)

## C7H10N6O2S2

isomer	ΔH relative to the lowest isomer listed (kJ/mol)
CC(C)c1nn(C)nc1S(=O)(=O)c1nnns1	275
C[C@](c1cscn1)(n1cnc(N)n1)S(N)(=O)=O	0

## C10H12O2S

isomer	ΔH relative to the lowest isomer listed (kJ/mol)
COCCC(=S)Oc1ccccc1	134
C[S@](=O)C/C(O)=C/c1ccccc1	114
COC(=O)Cc1cccc(SC)c1	12
CSCOC(=O)c1cccc(C)c1	0